## Enthalpies of isomers, computed (isolated molecules, 298.15 K, machine-learned potential, ±1.2 kJ/mol)

### C16H26N2O3S2

| isomer | enthalpy above the lowest of these (kJ/mol) |
| --- | --- |
| CSc1cnoc1CN[C@@H]1CC[C@@H]2CC[C@H](S(C)(=O)=O)CC[C@@H]21 | 14.9 |
| CSc1cnoc1CN[C@@H]1CC[C@@H]2CC[C@@H](S(C)(=O)=O)CC[C@@H]21 | 6.7 |
| CSc1cnoc1CN[C@@H]1CC[C@@H]2CC[C@@H](S(C)(=O)=O)CC[C@H]21 | 2.6 |
| CSc1cnoc1CN[C@@H]1CC[C@@H]2CC[C@H](S(C)(=O)=O)CC[C@H]21 | 0.0 |

### C13H12O2S

| isomer | enthalpy above the lowest of these (kJ/mol) |
| --- | --- |
| C(=C/Oc1ccccc1)/OCc1cccs1 | 0.0 |
| C(=C\Oc1ccccc1)/OCc1cccs1 | 2.5 |

### C14H19N3O5S2

| isomer | enthalpy above the lowest of these (kJ/mol) |
| --- | --- |
| C[C@@H]([C@@H](O)c1c[nH]c(CC(=O)c2csnc2CCO)n1)S(C)(=O)=O | 0.0 |
| C[C@@H]([C@H](O)c1c[nH]c(CC(=O)c2csnc2CCO)n1)S(C)(=O)=O | 8.3 |

### C14H20N2

| isomer | enthalpy above the lowest of these (kJ/mol) |
| --- | --- |
| c1cncc(C[C@@H]2C[C@H]3CCCC[C@H]3N2)c1 | 2.5 |
| c1cncc(C[C@@H]2C[C@@H]3CCCC[C@H]3N2)c1 | 26.5 |
| c1cncc(C[C@@H]2C[C@@H]3CCCC[C@@H]3N2)c1 | 3.9 |
| c1cncc(C[C@@H]2C[C@H]3CCCC[C@@H]3N2)c1 | 0.0 |